# Reaction enthalpies from bond strengths (calculated, gas phase, 298.15 K, bond dissociation enthalpies in kJ/mol, from a machine-learned potential, ±2 kJ/mol)

N#Cc1cc(CO)[nH]n1 + hydrogen sulfide, S -> OCc1cc(S)n[nH]1 + hydrogen cyanide, C#N; broken C-C in N#Cc1cc(CO)[nH]n1 573, S-H in hydrogen sulfide, S 380; formed C-S in OCc1cc(S)n[nH]1 385, C-H in hydrogen cyanide, C#N 528; ΔH 953 - 913 = 40 kJ/mol

CC(=O)OCCCCOS(C)(=O)=O + hydrogen peroxide, OO -> CS(=O)(=O)OCCCO + CC(=O)OCO; broken C-C in CC(=O)OCCCCOS(C)(=O)=O 381, O-O in hydrogen peroxide, OO 210; formed C-O in CS(=O)(=O)OCCCO 407, C-O in CC(=O)OCO 421; ΔH 591 - 828 = -237 kJ/mol